Conformers, calculated (isolated molecules, atoms numbered as in the SMILES, hydrogens last, from a machine-learned potential, ±0.1 kcal/mol)

**C=C[C@H](O)/C=C\C(=O)C(C)=O**

conformer	shape	ΔE (kcal/mol)
1	C1-C2-C3-O4 10°; C2-C3-O4-H16 59°; C2-C3-C5-C6 -85°; C5-C6-C7-O8 13°; C6-C7-C9-C10 175°	0.00
2	C1-C2-C3-O4 -2°; C2-C3-O4-H16 165°; C2-C3-C5-C6 -167°; C5-C6-C7-O8 -16°; C6-C7-C9-C10 -177°; hydrogen bond O4-H···O8 1.99 Å	0.10
3	C1-C2-C3-O4 -125°; C2-C3-O4-H16 56°; C2-C3-C5-C6 -89°; C5-C6-C7-O8 7°; C6-C7-C9-C10 174°	0.35
4	C1-C2-C3-O4 -122°; C2-C3-O4-H16 -62°; C2-C3-C5-C6 87°; C5-C6-C7-O8 -8°; C6-C7-C9-C10 -177°; hydrogen bond O4-H···O8 1.84 Å	0.90

**C=C[C@H](O)/C=C\C(=O)C(F)(F)F**

conformer	shape	ΔE (kcal/mol)
1	C1-C2-C3-O4 10°; C2-C3-O4-H17 60°; C2-C3-C5-C6 -84°; C5-C6-C7-O8 12°; C6-C7-C9-F10 -60°	0.00
2	C1-C2-C3-O4 -123°; C2-C3-O4-H17 57°; C2-C3-C5-C6 -85°; C5-C6-C7-O8 3°; C6-C7-C9-F10 -58°	0.23
3	C1-C2-C3-O4 -3°; C2-C3-O4-H17 163°; C2-C3-C5-C6 -165°; C5-C6-C7-O8 -16°; C6-C7-C9-F10 -58°; hydrogen bond O4-H···O8 2.05 Å	0.57
4	C1-C2-C3-O4 149°; C2-C3-O4-H17 162°; C2-C3-C5-C6 -164°; C5-C6-C7-O8 -18°; C6-C7-C9-F10 -56°; hydrogen bond O4-H···O8 2.11 Å	1.35